Distorted molecules: calculated positions (Å) and forces (meV/Å, ±9); atoms in the order of the SMILES, hydrogens last

## Nc1ccc([C@@H](O)/C=C\C(F)F)cc1

Energy above the relaxed shape: 412 meV

atom x y z Fx Fy Fz
N1 1.401 -2.149 3.435 693 894 828
C2 0.840 -1.662 2.298 -1036 -898 -2589
C3 0.776 -0.312 2.018 383 1919 1316
C4 0.251 0.206 0.834 617 -539 1007
C5 -0.189 -0.672 -0.124 -1197 51 -867
C6 -0.793 -0.120 -1.388 75 59 -886
O7 -1.956 0.677 -1.195 -253 -477 744
C8 0.218 0.712 -2.103 1596 -859 -1150
C9 0.272 2.019 -2.345 228 564 177
C10 -0.709 3.055 -1.867 -168 -793 -705
F11 -0.586 4.142 -2.636 361 1135 -811
F12 -0.434 3.442 -0.617 385 218 1189
C13 -0.197 -2.048 0.100 1579 1163 1979
C14 0.354 -2.557 1.266 347 539 1408
H15 1.137 -3.062 3.661 -315 -1337 376
H16 1.364 -1.537 4.236 67 -56 -157
H17 1.137 0.421 2.800 -386 -944 -934
H18 0.223 1.273 0.702 -55 153 -196
H19 -1.052 -0.954 -2.066 114 98 270
H20 -2.470 0.234 -0.503 113 273 -285
H21 1.092 0.133 -2.538 -1202 521 748
H22 1.160 2.428 -2.861 -698 -219 299
H23 -1.745 2.785 -1.908 -319 -499 56
H24 -0.478 -2.706 -0.636 -884 -1325 -1638
H25 0.400 -3.634 1.458 -45 362 -182

## C=CCN(C=O)CC(N)=O

Energy above the relaxed shape: 515 meV

atom x y z Fx Fy Fz
C1 1.503 -1.965 1.776 1888 -1569 815
C2 0.895 -0.823 1.901 160 2695 1125
C3 -0.369 -0.466 1.240 -102 -821 -1986
N4 -0.234 0.639 0.283 105 -275 540
C5 -0.918 1.791 0.397 -613 -2399 2632
O6 -0.946 2.646 -0.413 2 2686 -2481
C7 0.552 0.459 -0.908 407 -1275 105
C8 -0.272 -0.176 -2.029 47 1457 234
N9 -1.102 0.665 -2.674 2991 3951 4101
O10 -0.175 -1.333 -2.293 266 -2280 -348
H11 2.452 -2.154 2.338 -1017 59 -735
H12 1.078 -2.756 1.188 26 -266 -218
H13 1.335 -0.008 2.527 -280 -776 -514
H14 -0.734 -1.347 0.677 113 325 201
H15 -1.130 -0.230 1.933 -800 541 836
H16 -1.511 1.828 1.325 91 80 103
H17 0.985 1.396 -1.163 155 847 -459
H18 1.374 -0.232 -0.694 -242 49 -2
H19 -1.730 0.371 -3.288 -3064 -1624 -3026
H20 -1.172 1.621 -2.243 -132 -1404 -922

## N#CCCOC(=O)Cc1ccco1

Energy above the relaxed shape: 346 meV

atom x y z Fx Fy Fz
N1 2.004 1.044 -2.226 -92 238 552
C2 1.784 1.530 -1.195 70 -296 -827
C3 1.503 2.130 0.106 125 -115 -665
C4 2.005 1.242 1.208 568 -868 291
O5 1.371 -0.049 1.141 -628 66 312
C6 0.076 -0.079 1.658 3025 -1035 -1520
O7 -0.381 0.848 2.191 -1677 2589 1661
C8 -0.560 -1.357 1.372 105 -2827 -835
C9 -1.140 -1.336 -0.037 -230 109 1896
C10 -0.599 -1.285 -1.269 -528 148 596
C11 -1.705 -1.132 -2.137 214 -514 -2626
C12 -2.820 -1.180 -1.400 -470 468 847
O13 -2.513 -1.250 -0.065 730 -198 -731
H14 2.013 3.077 0.140 201 485 109
H15 0.440 2.321 0.163 -251 -32 244
H16 3.085 1.006 1.075 -780 342 156
H17 1.821 1.715 2.171 60 -142 0
H18 -1.369 -1.551 2.086 276 119 -240
H19 0.206 -2.213 1.426 -1072 1340 37
H20 0.430 -1.324 -1.489 809 37 -291
H21 -1.665 -1.122 -3.250 -88 129 1196
H22 -3.856 -1.093 -1.620 -368 -44 -161

## O=[N+]([O-])OCC1CCC1

Energy above the relaxed shape: 1832 meV

atom x y z Fx Fy Fz
O1 0.096 -2.487 3.371 1698 527 -1258
N2 0.735 -2.033 2.465 3358 -272 -225
O3 2.285 -2.077 2.220 -6214 181 983
O4 -0.051 -1.381 1.511 1067 -497 625
C5 0.715 -0.819 0.425 194 124 -290
C6 -0.290 -0.165 -0.480 -35 -6 44
C7 0.274 0.668 -1.653 5 -3 -4
C8 -0.870 1.680 -1.415 4 2 -15
C9 -1.018 1.104 0.010 -30 9 -6
H10 1.266 -1.614 -0.076 -20 2 82
H11 1.421 -0.092 0.824 -16 -65 52
H12 -1.005 -0.903 -0.842 -15 -3 -16
H13 0.350 0.190 -2.627 -6 -1 15
H14 1.240 1.100 -1.390 4 -3 0
H15 -0.640 2.737 -1.516 1 -3 1
H16 -1.737 1.443 -2.029 4 0 9
H17 -2.017 0.990 0.422 -9 4 1
H18 -0.398 1.650 0.723 8 2 2